## Computed tautomeric equilibria (isolated molecules, 298.15 K, from a machine-learned potential, ±0.4 kcal/mol)

tautomer A: tautomer B; ΔH (A to B) (kcal/mol); ΔG (A to B) (kcal/mol)
OC(=NCF)OCBr: O=C(NCF)OCBr; -18.9; -19.1
CC=C(O)N(C)COC: CCC(=O)N(C)COC; -24.2; -24.5